**Conformers (calculated, isolated molecules, atoms numbered as in the SMILES, hydrogens last, ±0.1 kcal/mol)**

**O=C1NC(=O)[C@H](Cc2ccccc2)[C@@H]1S**

conformer	shape	ΔE (kcal/mol)
1	C4-C6-C7-C8 165°; C6-C7-C8-C9 104°; C6-C14-S15-H26 -165°	0.00
2	C4-C6-C7-C8 -45°; C6-C7-C8-C9 88°; C6-C14-S15-H26 -146°	1.29
3	C4-C6-C7-C8 168°; C6-C7-C8-C9 110°; C6-C14-S15-H26 -61°	1.37
4	C4-C6-C7-C8 -47°; C6-C7-C8-C9 87°; C6-C14-S15-H26 74°	2.44
5	C4-C6-C7-C8 67°; C6-C7-C8-C9 78°; C6-C14-S15-H26 -165°	2.63

**Oc1ccc(-c2ccco2)s1**

conformer	shape	ΔE (kcal/mol)
1	H12-O1-C2-C3 0°; C4-C5-C6-C7 -180°	0.00
2	H12-O1-C2-C3 -180°; C4-C5-C6-C7 -179°	0.45
3	H12-O1-C2-C3 0°; C4-C5-C6-C7 0°	0.47
4	H12-O1-C2-C3 -179°; C4-C5-C6-C7 -1°	0.71

**Clc1ccc(CSSCc2ccncc2)cc1**

conformer	shape	ΔE (kcal/mol)
1	C4-C5-C6-S7 101°; C5-C6-S7-S8 -62°; C6-S7-S8-C9 91°; S7-S8-C9-C10 56°; S8-C9-C10-C11 65°	0.00
2	C4-C5-C6-S7 101°; C5-C6-S7-S8 -57°; C6-S7-S8-C9 91°; S7-S8-C9-C10 180°; S8-C9-C10-C11 103°	0.22
3	C4-C5-C6-S7 115°; C5-C6-S7-S8 -53°; C6-S7-S8-C9 -92°; S7-S8-C9-C10 64°; S8-C9-C10-C11 76°	0.22
4	C4-C5-C6-S7 70°; C5-C6-S7-S8 59°; C6-S7-S8-C9 91°; S7-S8-C9-C10 -64°; S8-C9-C10-C11 101°	0.23
5	C4-C5-C6-S7 82°; C5-C6-S7-S8 -179°; C6-S7-S8-C9 -92°; S7-S8-C9-C10 59°; S8-C9-C10-C11 -102°	0.33

**O=S(=O)(Nc1ccccc1)c1ncns1**

conformer	shape	ΔE (kcal/mol)
1	O1-S2-N4-C5 55°; S2-N4-C5-C6 113°; O1-S2-C11-N12 -172°	0.00
2	O1-S2-N4-C5 -173°; S2-N4-C5-C6 124°; O1-S2-C11-N12 -179°	1.95
3	O1-S2-N4-C5 40°; S2-N4-C5-C6 1°; O1-S2-C11-N12 -44°	2.43

**Nc1cccc(N[C@@H]2CC[C@H](NC(=O)c3ccccc3)SC2)c1**

conformer	shape	ΔE (kcal/mol)
1	H24-N1-C2-C3 -156°; C5-C6-N7-C8 167°; C6-N7-C8-C9 -152°; C10-C11-N12-C13 74°; C11-N12-C13-O14 -8°; N7 on C8 equatorial; N12 on C11 axial	0.00
2	H24-N1-C2-C3 26°; C5-C6-N7-C8 23°; C6-N7-C8-C9 -174°; C10-C11-N12-C13 90°; C11-N12-C13-O14 -2°	4.45
3	H24-N1-C2-C3 -155°; C5-C6-N7-C8 -14°; C6-N7-C8-C9 -153°; C10-C11-N12-C13 83°; C11-N12-C13-O14 -3°	5.04
4	H24-N1-C2-C3 157°; C5-C6-N7-C8 -13°; C6-N7-C8-C9 -154°; C10-C11-N12-C13 79°; C11-N12-C13-O14 -6°	5.46
5	H24-N1-C2-C3 156°; C5-C6-N7-C8 164°; C6-N7-C8-C9 -150°; C10-C11-N12-C13 82°; C11-N12-C13-O14 -6°	5.54

**Brc1ccc2cc(C3CC3)oc2c1**

conformer	shape	ΔE (kcal/mol)
1	C6-C7-C8-C9 16°	0.00
2	C6-C7-C8-C9 -34°	0.69